Conformers of CO/C(=N/c1nncs1)c1nc(S(C)(=O)=O)ccc1F, computed (isolated molecules, atoms numbered as in the SMILES, hydrogens last, machine-learned potential, ±0.004 eV):

conformer: shape, ΔE (eV)
1: C1-O2-C3-N4 -3°; C3-N4-C5-N6 -48°; O2-C3-C10-N11 128°; N11-C12-S13-C14 52°, 0.000
2: C1-O2-C3-N4 4°; C3-N4-C5-N6 54°; O2-C3-C10-N11 -126°; N11-C12-S13-C14 55°, 0.056